# Reaction enthalpies from bond strengths (computed, gas phase, 298.15 K, bond dissociation enthalpies in kJ/mol, machine-learned potential, ±2 kJ/mol)

C=Cc1ncc(C(F)(F)F)cn1 + hydrogen bromide (Br) → C=CBr + FC(F)(F)c1cncnc1
Broken: C-C in C=Cc1ncc(C(F)(F)F)cn1 485, Br-H in hydrogen bromide (Br) 365
Formed: C-Br in C=CBr 334, C-H in FC(F)(F)c1cncnc1 459
ΔH = 850 - 793 = 57 kJ/mol

C=Cc1ncc(C(N)=O)cn1 + ammonia (N) → C=CN + NC(=O)c1cncnc1
Broken: C-C in C=Cc1ncc(C(N)=O)cn1 484, N-H in ammonia (N) 449
Formed: C-N in C=CN 427, C-H in NC(=O)c1cncnc1 457
ΔH = 933 - 884 = 49 kJ/mol

C=Cc1ncc(N)cn1 + hydrogen peroxide (OO) → vinyl alcohol (C=CO) + Nc1cnc(O)nc1
Broken: C-C in C=Cc1ncc(N)cn1 484, O-O in hydrogen peroxide (OO) 210
Formed: C-O in vinyl alcohol (C=CO) 459, C-O in Nc1cnc(O)nc1 489
ΔH = 694 - 948 = -254 kJ/mol

C=Cc1ncc(NC(C)=O)cn1 + hydrogen peroxide (OO) → CC(=O)Nc1cnc(O)nc1 + vinyl alcohol (C=CO)
Broken: C-C in C=Cc1ncc(NC(C)=O)cn1 484, O-O in hydrogen peroxide (OO) 210
Formed: C-O in CC(=O)Nc1cnc(O)nc1 493, C-O in vinyl alcohol (C=CO) 459
ΔH = 694 - 952 = -258 kJ/mol